Calculated conformers of CC(=O)/C=C/C=C/C=C/c1cccs1 (gas phase, atoms numbered as in the SMILES, hydrogens last, from a machine-learned potential, ±0.1 kcal/mol)

conformer	shape	energy above the lowest (kcal/mol)
1	C1-C2-C4-C5 0°; C4-C5-C6-C7 180°; C6-C7-C8-C9 -180°; C8-C9-C10-C11 180°	0.00
2	C1-C2-C4-C5 180°; C4-C5-C6-C7 179°; C6-C7-C8-C9 179°; C8-C9-C10-C11 178°	0.23
3	C1-C2-C4-C5 0°; C4-C5-C6-C7 -180°; C6-C7-C8-C9 -180°; C8-C9-C10-C11 0°	1.07
4	C1-C2-C4-C5 180°; C4-C5-C6-C7 179°; C6-C7-C8-C9 179°; C8-C9-C10-C11 -3°	1.35
5	C1-C2-C4-C5 1°; C4-C5-C6-C7 -18°; C6-C7-C8-C9 180°; C8-C9-C10-C11 179°	3.13